Reaction thermochemistry (computed, isolated molecules, 298.15 K, ±0.6 kcal/mol)

reaction	type	ΔH (kcal/mol)	Gibbs energy of reaction (kcal/mol)
CCC(=O)N(C)C + chlorine (ClCl) ⇌ CC(Cl)C(=O)N(C)C + hydrogen chloride (Cl)	chlorination of a saturated carbon	-28.4	-27.3